Calculated positions (Å), relaxed molecules. Atoms in the order of the SMILES, hydrogens last

**CC(=O)[C@H]1C=C1[N+](=O)[O-]**

Bonds of each atom but hydrogen, with their lengths:
C1: C2 1.49, H10 1.09, H11 1.10, H12 1.09
C2: C1 1.49, O3 1.21, C4 1.51
O3: C2 1.21
C4: C2 1.51, C5 1.54, C6 1.47, H13 1.08
C5: C4 1.54, C6 1.28, H14 1.07
C6: C4 1.47, C5 1.28, N7 1.43
N7: C6 1.43, O8 1.22, O9 1.22
O8: N7 1.22
O9: N7 1.22

atom x y z
C1 0.15 0.14 2.30
C2 0.22 -0.55 0.98
O3 -0.02 -1.73 0.83
C4 0.60 0.30 -0.21
C5 1.04 -0.45 -1.48
C6 -0.12 0.10 -1.48
N7 -1.38 0.28 -2.13
O8 -2.27 0.80 -1.47
O9 -1.46 -0.10 -3.29
H10 -0.18 -0.55 3.07
H11 -0.54 0.99 2.24
H12 1.13 0.54 2.56
H13 1.02 1.27 0.01
H14 1.81 -1.05 -1.92

**C#CC/C(C)=C\C**

Bonds of each atom but hydrogen, with their lengths:
C1: C2 1.21, H8 1.06
C2: C1 1.21, C3 1.46
C3: C2 1.46, C4 1.52, H9 1.09, H10 1.10
C4: C3 1.52, C5 1.50, C6 1.33
C5: C4 1.50, H11 1.09, H12 1.09, H13 1.08
C6: C4 1.33, C7 1.49, H14 1.09
C7: C6 1.49, H15 1.09, H16 1.10, H17 1.09

atom x y z
C1 -1.61 2.67 -0.26
C2 -0.71 1.94 0.09
C3 0.36 1.04 0.51
C4 -0.03 -0.42 0.39
C5 -1.12 -0.85 1.33
C6 0.52 -1.27 -0.48
C7 1.58 -0.99 -1.49
H8 -2.39 3.31 -0.57
H9 1.26 1.26 -0.07
H10 0.60 1.25 1.56
H11 -0.81 -0.72 2.37
H12 -2.02 -0.25 1.19
H13 -1.38 -1.89 1.18
H14 0.15 -2.29 -0.46
H15 1.22 -1.23 -2.49
H16 2.46 -1.62 -1.32
H17 1.91 0.05 -1.50

**CC(C)/C=C/C=C/C=C/P(C)C**

Bonds of each atom but hydrogen, with their lengths:
C1: C2 1.53, H13 1.08, H14 1.09, H15 1.09
C2: C1 1.53, C3 1.53, C4 1.49, H16 1.10
C3: C2 1.53, H17 1.08, H18 1.09, H19 1.09
C4: C2 1.49, C5 1.34, H20 1.09
C5: C4 1.34, C6 1.45, H21 1.08
C6: C5 1.45, C7 1.35, H22 1.09
C7: C6 1.35, C8 1.45, H23 1.09
C8: C7 1.45, C9 1.34, H24 1.09
C9: C8 1.34, P10 1.81, H25 1.09
P10: C9 1.81, C11 1.84, C12 1.84
C11: P10 1.84, H26 1.09, H27 1.09, H28 1.10
C12: P10 1.84, H29 1.10, H30 1.09, H31 1.08

atom x y z
C1 -0.22 3.77 3.67
C2 -0.07 3.77 2.15
C3 0.84 4.92 1.70
C4 0.47 2.46 1.68
C5 -0.17 1.62 0.86
C6 0.38 0.35 0.43
C7 -0.24 -0.50 -0.41
C8 0.32 -1.77 -0.82
C9 -0.28 -2.63 -1.66
P10 0.48 -4.20 -2.14
C11 0.32 -4.05 -3.97
C12 -0.94 -5.33 -1.84
H13 -0.89 2.99 4.00
H14 -0.60 4.73 4.02
H15 0.75 3.61 4.15
H16 -1.06 3.92 1.70
H17 0.92 4.95 0.62
H18 1.84 4.79 2.11
H19 0.45 5.88 2.05
H20 1.46 2.19 2.05
H21 -1.15 1.88 0.48
H22 1.37 0.08 0.81
H23 -1.23 -0.24 -0.79
H24 1.30 -2.02 -0.42
H25 -1.26 -2.38 -2.06
H26 1.02 -3.30 -4.33
H27 -0.69 -3.78 -4.27
H28 0.58 -5.01 -4.43
H29 -1.86 -4.95 -2.30
H30 -1.10 -5.43 -0.77
H31 -0.72 -6.31 -2.25

**CS(=O)(=O)[C@H]1C=C(CCO)C1**

Bonds of each atom but hydrogen, with their lengths:
C1: S2 1.76, H12 1.09, H13 1.09, H14 1.09
S2: C1 1.76, O3 1.44, O4 1.43, C5 1.78
O3: S2 1.44
O4: S2 1.43
C5: S2 1.78, C6 1.52, C11 1.57, H15 1.08
C6: C5 1.52, C7 1.34, H16 1.08
C7: C6 1.34, C8 1.49, C11 1.52
C8: C7 1.49, C9 1.53, H17 1.09, H18 1.09
C9: C8 1.53, O10 1.41, H19 1.10, H20 1.09
O10: C9 1.41, H21 0.97
C11: C5 1.57, C7 1.52, H22 1.08, H23 1.08

atom x y z
C1 -2.91 -0.72 1.11
S2 -1.26 -0.35 1.60
O3 -1.00 1.02 1.25
O4 -1.08 -0.77 2.96
C5 -0.26 -1.39 0.55
C6 -0.26 -0.95 -0.90
C7 0.97 -0.42 -0.83
C8 1.76 0.48 -1.71
C9 1.71 1.90 -1.13
O10 0.40 2.42 -1.06
C11 1.22 -0.86 0.60
H12 -3.04 -0.47 0.06
H13 -3.11 -1.77 1.31
H14 -3.55 -0.10 1.73
H15 -0.44 -2.42 0.83
H16 -1.02 -0.98 -1.66
H17 2.80 0.16 -1.77
H18 1.33 0.49 -2.71
H19 2.20 1.92 -0.15
H20 2.27 2.57 -1.78
H21 -0.06 1.98 -0.33
H22 1.40 -0.08 1.33
H23 1.94 -1.66 0.72

**[N-]=[N+]=N/C=C/S**

Bonds of each atom but hydrogen, with their lengths:
N1: N2 1.13
N2: N1 1.13, N3 1.24
N3: N2 1.24, C4 1.41
C4: N3 1.41, C5 1.33, H7 1.08
C5: C4 1.33, S6 1.76, H8 1.08
S6: C5 1.76, H9 1.34

atom x y z
N1 -1.93 -1.64 2.41
N2 -1.26 -1.40 1.53
N3 -0.53 -1.29 0.53
C4 -0.08 0.02 0.26
C5 0.68 0.25 -0.81
S6 1.42 1.83 -1.05
H7 -0.35 0.81 0.95
H8 0.94 -0.55 -1.48
H9 1.10 1.96 -2.34

**N#Cc1ccc(CSCC(N)=O)cc1**

Bonds of each atom but hydrogen, with their lengths:
N1: C2 1.16
C2: N1 1.16, C3 1.44
C3: C2 1.44, C4 1.40, C14 1.39
C4: C3 1.40, C5 1.39, H15 1.09
C5: C4 1.39, C6 1.39, H16 1.08
C6: C5 1.39, C7 1.50, C13 1.40
C7: C6 1.50, S8 1.82, H17 1.09, H18 1.08
S8: C7 1.82, C9 1.80
C9: S8 1.80, C10 1.52, H19 1.09, H20 1.09
C10: C9 1.52, N11 1.35, O12 1.22
N11: C10 1.35, H21 1.00, H22 1.00
O12: C10 1.22
C13: C6 1.40, C14 1.38, H23 1.08
C14: C3 1.39, C13 1.38, H24 1.09

atom x y z
N1 2.23 -5.12 0.15
C2 1.59 -4.16 0.09
C3 0.80 -2.96 0.02
C4 -0.20 -2.85 -0.95
C5 -0.97 -1.70 -1.01
C6 -0.76 -0.66 -0.11
C7 -1.59 0.59 -0.19
S8 -1.00 1.74 -1.47
C9 0.60 2.16 -0.76
C10 0.52 2.82 0.61
N11 -0.37 3.83 0.72
O12 1.24 2.45 1.52
C13 0.24 -0.78 0.86
C14 1.02 -1.92 0.92
H15 -0.37 -3.67 -1.64
H16 -1.74 -1.61 -1.76
H17 -2.61 0.36 -0.48
H18 -1.62 1.11 0.76
H19 1.06 2.85 -1.47
H20 1.23 1.28 -0.67
H21 -1.06 3.97 0.01
H22 -0.48 4.25 1.62
H23 0.42 0.03 1.55
H24 1.80 -2.01 1.67

**[SiH3]C[C@H](S)Cl**

Bonds of each atom but hydrogen, with their lengths:
Si1: C2 1.88, H6 1.48, H7 1.48, H8 1.47
C2: Si1 1.88, C3 1.51, H9 1.09, H10 1.09
C3: C2 1.51, S4 1.80, Cl5 1.80, H11 1.09
S4: C3 1.80, H12 1.34
Cl5: C3 1.80

atom x y z
Si1 0.15 -1.11 -1.31
C2 -0.13 -0.67 0.50
C3 -0.31 0.81 0.76
S4 1.19 1.69 0.28
Cl5 -0.73 1.10 2.49
H6 1.53 -0.81 -1.74
H7 -0.80 -0.34 -2.15
H8 -0.12 -2.55 -1.48
H9 -1.03 -1.19 0.84
H10 0.70 -1.05 1.10
H11 -1.16 1.21 0.21
H12 0.71 2.92 0.50

**COC(=O)/N=C/C=C\c1ccc(Cl)cc1**

Bonds of each atom but hydrogen, with their lengths:
C1: O2 1.43, H16 1.09, H17 1.08, H18 1.08
O2: C1 1.43, C3 1.33
C3: O2 1.33, O4 1.20, N5 1.41
O4: C3 1.20
N5: C3 1.41, C6 1.28
C6: N5 1.28, C7 1.45, H19 1.09
C7: C6 1.45, C8 1.35, H20 1.08
C8: C7 1.35, C9 1.47, H21 1.08
C9: C8 1.47, C10 1.40, C15 1.39
C10: C9 1.40, C11 1.38, H22 1.08
C11: C10 1.38, C12 1.39, H23 1.08
C12: C11 1.39, Cl13 1.73, C14 1.39
Cl13: C12 1.73
C14: C12 1.39, C15 1.39, H24 1.08
C15: C9 1.39, C14 1.39, H25 1.08

atom x y z
C1 2.55 -3.36 3.13
O2 1.46 -2.44 3.24
C3 0.97 -2.03 2.07
O4 1.37 -2.40 1.00
N5 -0.10 -1.14 2.30
C6 -0.28 -0.29 1.36
C7 -1.36 0.67 1.44
C8 -1.74 1.49 0.44
C9 -1.23 1.51 -0.94
C10 -1.11 2.74 -1.60
C11 -0.62 2.82 -2.89
C12 -0.28 1.65 -3.56
Cl13 0.32 1.74 -5.18
C14 -0.42 0.41 -2.94
C15 -0.90 0.35 -1.64
H16 3.39 -2.89 2.61
H17 2.83 -3.60 4.15
H18 2.24 -4.24 2.59
H19 0.39 -0.27 0.50
H20 -1.86 0.73 2.39
H21 -2.49 2.23 0.66
H22 -1.38 3.65 -1.08
H23 -0.52 3.77 -3.39
H24 -0.17 -0.49 -3.48
H25 -1.04 -0.62 -1.18